Computed effects of one substituent (gas phase, 298.15 K, ±0.02 eV):

**Bond dissociation enthalpy**

| substituent | molecule | product | bond dissociation enthalpy (eV) |
| --- | --- | --- | --- |
| carbamoyl | NC(=O)CNCC(F)(F)F | [NH]CC(N)=O + [CH2]C(F)(F)F | 3.642 |
| tert-butyl | CC(C)(C)CNCC(F)(F)F | CC(C)(C)C[NH] + [CH2]C(F)(F)F | 3.642 |
| amino | NCNCC(F)(F)F | [NH]CN + [CH2]C(F)(F)F | 3.649 |
| isopropyl | CC(C)CNCC(F)(F)F | CC(C)C[NH] + [CH2]C(F)(F)F | 3.650 |
| formyl | O=CCNCC(F)(F)F | [NH]CC=O + [CH2]C(F)(F)F | 3.655 |
| ethyl | CCCNCC(F)(F)F | CCC[NH] + [CH2]C(F)(F)F | 3.661 |
| acetyl | CC(=O)CNCC(F)(F)F | CC(=O)C[NH] + [CH2]C(F)(F)F | 3.662 |
| H | CNCC(F)(F)F | C[NH] + [CH2]C(F)(F)F | 3.663 |
| carboxy | O=C(O)CNCC(F)(F)F | [NH]CC(=O)O + [CH2]C(F)(F)F | 3.668 |
| methyl | CCNCC(F)(F)F | CC[NH] + [CH2]C(F)(F)F | 3.668 |
| methoxycarbonyl | COC(=O)CNCC(F)(F)F | COC(=O)C[NH] + [CH2]C(F)(F)F | 3.669 |
| hydroxymethyl | OCCNCC(F)(F)F | [NH]CCO + [CH2]C(F)(F)F | 3.675 |
| aminomethyl | NCCNCC(F)(F)F | [NH]CCN + [CH2]C(F)(F)F | 3.679 |
| mercapto | FC(F)(F)CNCS | [CH2]C(F)(F)F + [NH]CS | 3.683 |
| cyclopropyl | FC(F)(F)CNCC1CC1 | [CH2]C(F)(F)F + [NH]CC1CC1 | 3.686 |
| methylsulfonyl | CS(=O)(=O)CNCC(F)(F)F | CS(=O)(=O)C[NH] + [CH2]C(F)(F)F | 3.688 |
| methylthio | CSCNCC(F)(F)F | CSC[NH] + [CH2]C(F)(F)F | 3.693 |
| vinyl | C=CCNCC(F)(F)F | C=CC[NH] + [CH2]C(F)(F)F | 3.698 |
| trifluoromethyl | FC(F)(F)CNCC(F)(F)F | [CH2]C(F)(F)F + [NH]CC(F)(F)F | 3.706 |
| hydroxy | OCNCC(F)(F)F | [NH]CO + [CH2]C(F)(F)F | 3.707 |
| benzyl | FC(F)(F)CNCCc1ccccc1 | [CH2]C(F)(F)F + [NH]CCc1ccccc1 | 3.707 |
| dimethylamino | CN(C)CNCC(F)(F)F | CN(C)C[NH] + [CH2]C(F)(F)F | 3.708 |
| phenyl | FC(F)(F)CNCc1ccccc1 | [CH2]C(F)(F)F + [NH]Cc1ccccc1 | 3.710 |
| ethynyl | C#CCNCC(F)(F)F | C#CC[NH] + [CH2]C(F)(F)F | 3.716 |
| cyano | N#CCNCC(F)(F)F | N#CC[NH] + [CH2]C(F)(F)F | 3.728 |
| nitro | O=[N+]([O-])CNCC(F)(F)F | [NH]C[N+](=O)[O-] + [CH2]C(F)(F)F | 3.744 |
| acetamido | CC(=O)NCNCC(F)(F)F | CC(=O)NC[NH] + [CH2]C(F)(F)F | 3.746 |
| methoxy | COCNCC(F)(F)F | COC[NH] + [CH2]C(F)(F)F | 3.747 |
| fluoro | FCNCC(F)(F)F | [NH]CF + [CH2]C(F)(F)F | 3.782 |
| chloro | FC(F)(F)CNCCl | [CH2]C(F)(F)F + [NH]CCl | 3.807 |
| acetoxy | CC(=O)OCNCC(F)(F)F | CC(=O)OC[NH] + [CH2]C(F)(F)F | 3.830 |
| bromo | FC(F)(F)CNCBr | [CH2]C(F)(F)F + [NH]CBr | 3.835 |

| substituent | molecule | product | bond dissociation enthalpy (eV) |
| --- | --- | --- | --- |
| dimethylamino | COP(=O)(CC(=O)OCN(C)C)OC | [CH2]P(=O)(OC)OC + CN(C)CO[C]=O | 3.989 |
| isopropyl | COP(=O)(CC(=O)OCC(C)C)OC | [CH2]P(=O)(OC)OC + CC(C)CO[C]=O | 4.036 |
| methoxy | COCOC(=O)CP(=O)(OC)OC | COCO[C]=O + [CH2]P(=O)(OC)OC | 4.044 |
| H | COC(=O)CP(=O)(OC)OC | CO[C]=O + [CH2]P(=O)(OC)OC | 4.045 |
| ethyl | CCCOC(=O)CP(=O)(OC)OC | CCCO[C]=O + [CH2]P(=O)(OC)OC | 4.066 |
| chloro | COP(=O)(CC(=O)OCCl)OC | [CH2]P(=O)(OC)OC + O=[C]OCCl | 4.068 |
| trifluoromethyl | COP(=O)(CC(=O)OCC(F)(F)F)OC | [CH2]P(=O)(OC)OC + O=[C]OCC(F)(F)F | 4.082 |
| nitro | COP(=O)(CC(=O)OC[N+](=O)[O-])OC | [CH2]P(=O)(OC)OC + O=[C]OC[N+](=O)[O-] | 4.183 |

**Proton affinity**

| substituent | molecule | product | proton affinity (eV) |
| --- | --- | --- | --- |
| cyano | CCCC(N)CC#N | CCCC([NH3+])CC#N | 9.280 |
| nitro | CCCC(N)C[N+](=O)[O-] | CCCC([NH3+])C[N+](=O)[O-] | 9.407 |
| trifluoromethyl | CCCC(N)CC(F)(F)F | CCCC([NH3+])CC(F)(F)F | 9.442 |
| fluoro | CCCC(N)CF | CCCC([NH3+])CF | 9.485 |
| chloro | CCCC(N)CCl | CCCC([NH3+])CCl | 9.509 |
| bromo | CCCC(N)CBr | CCCC([NH3+])CBr | 9.527 |
| H | CCCC(C)N | CCCC(C)[NH3+] | 9.657 |
| mercapto | CCCC(N)CS | CCCC([NH3+])CS | 9.670 |
| ethynyl | C#CCC(N)CCC | C#CCC([NH3+])CCC | 9.680 |
| methyl | CCCC(N)CC | CCCC([NH3+])CC | 9.733 |
| hydroxy | CCCC(N)CO | CCCC([NH3+])CO | 9.749 |
| ethyl | CCCC(N)CCC | CCCC([NH3+])CCC | 9.754 |
| isopropyl | CCCC(N)CC(C)C | CCCC([NH3+])CC(C)C | 9.777 |
| methylsulfonyl | CCCC(N)CS(C)(=O)=O | CCCC([NH3+])CS(C)(=O)=O | 9.780 |
| vinyl | C=CCC(N)CCC | C=CCC([NH3+])CCC | 9.783 |
| methylthio | CCCC(N)CSC | CCCC([NH3+])CSC | 9.821 |
| carboxy | CCCC(N)CC(=O)O | CCCC([NH3+])CC(=O)O | 9.834 |
| formyl | CCCC(N)CC=O | CCCC([NH3+])CC=O | 9.835 |
| phenyl | CCCC(N)Cc1ccccc1 | CCCC([NH3+])Cc1ccccc1 | 9.853 |
| cyclopropyl | CCCC(N)CC1CC1 | CCCC([NH3+])CC1CC1 | 9.853 |
| methoxy | CCCC(N)COC | CCCC([NH3+])COC | 9.855 |
| tert-butyl | CCCC(N)CC(C)(C)C | CCCC([NH3+])CC(C)(C)C | 9.859 |
| acetoxy | CCCC(N)COC(C)=O | CCCC([NH3+])COC(C)=O | 9.936 |
| acetyl | CCCC(N)CC(C)=O | CCCC([NH3+])CC(C)=O | 9.955 |
| methoxycarbonyl | CCCC(N)CC(=O)OC | CCCC([NH3+])CC(=O)OC | 9.965 |
| amino | CCCC(N)CN | CCCC([NH3+])CN | 10.003 |
| benzyl | CCCC(N)CCc1ccccc1 | CCCC([NH3+])CCc1ccccc1 | 10.019 |
| dimethylamino | CCCC(N)CN(C)C | CCCC([NH3+])CN(C)C | 10.070 |
| carbamoyl | CCCC(N)CC(N)=O | CCCC([NH3+])CC(N)=O | 10.085 |
| hydroxymethyl | CCCC(N)CCO | CCCC([NH3+])CCO | 10.101 |
| acetamido | CCCC(N)CNC(C)=O | CCCC([NH3+])CNC(C)=O | 10.212 |
| aminomethyl | CCCC(N)CCN | CCCC([NH3+])CCN | 10.315 |